Conformers (calculated, isolated molecules, atoms numbered as in the SMILES, hydrogens last, ±0.4 kJ/mol):

**C[C@H](C[C@H](N)CN)/C(=N\O)c1ccc(C(N)=O)nc1**

conformer	shape	ΔE (kJ/mol)
1	C1-C2-C3-C4 63°; C2-C3-C4-N5 178°; C3-C4-N5-H27 -70°; C3-C4-C6-N7 57°; C4-C6-N7-H31 163°	0.00
2	C1-C2-C3-C4 65°; C2-C3-C4-N5 173°; C3-C4-N5-H27 49°; C3-C4-C6-N7 51°; C4-C6-N7-H31 174°	4.81
3	C1-C2-C3-C4 96°; C2-C3-C4-N5 -59°; C3-C4-N5-H27 -172°; C3-C4-C6-N7 -178°; C4-C6-N7-H31 75°	5.29
4	C1-C2-C3-C4 99°; C2-C3-C4-N5 -58°; C3-C4-N5-H27 -58°; C3-C4-C6-N7 -178°; C4-C6-N7-H31 75°	6.26
5	C1-C2-C3-C4 150°; C2-C3-C4-N5 -171°; C3-C4-N5-H27 -55°; C3-C4-C6-N7 70°; C4-C6-N7-H31 64°	8.94

**C[C@H](C[C@@H](N)CN)/C(=N/O)c1ccc(C(N)=O)nc1**

conformer	shape	ΔE (kJ/mol)
1	C1-C2-C3-C4 73°; C2-C3-C4-N5 61°; C3-C4-N5-H27 -174°; C3-C4-C6-N7 179°; C4-C6-N7-H31 -58°	0.00
2	C1-C2-C3-C4 176°; C2-C3-C4-N5 -42°; C3-C4-N5-H27 -57°; C3-C4-C6-N7 60°; C4-C6-N7-H31 -179°	1.11
3	C1-C2-C3-C4 99°; C2-C3-C4-N5 -51°; C3-C4-N5-H27 171°; C3-C4-C6-N7 176°; C4-C6-N7-H31 -75°	2.38
4	C1-C2-C3-C4 58°; C2-C3-C4-N5 54°; C3-C4-N5-H27 64°; C3-C4-C6-N7 177°; C4-C6-N7-H31 62°	4.53
5	C1-C2-C3-C4 -86°; C2-C3-C4-N5 62°; C3-C4-N5-H27 174°; C3-C4-C6-N7 65°; C4-C6-N7-H31 -171°	7.87

**C[C@H](c1ccccc1)c1ncc([C@H](C)C[C@@H](N)NN)cc1C#N**

conformer	shape	ΔE (kJ/mol)
1	C1-C2-C3-C4 -62°; C1-C2-C9-N10 30°; C11-C12-C13-C14 51°; C12-C13-C15-C16 -59°; C13-C15-C16-N17 -175°; hydrogen bond N19-H···N17 2.30 Å	0.00
2	C1-C2-C3-C4 -62°; C1-C2-C9-N10 31°; C11-C12-C13-C14 -136°; C12-C13-C15-C16 -178°; C13-C15-C16-N17 53°	7.97
3	C1-C2-C3-C4 -59°; C1-C2-C9-N10 32°; C11-C12-C13-C14 -149°; C12-C13-C15-C16 44°; C13-C15-C16-N17 60°	8.61
4	C1-C2-C3-C4 122°; C1-C2-C9-N10 33°; C11-C12-C13-C14 -112°; C12-C13-C15-C16 -136°; C13-C15-C16-N17 -57°	18.23

**C[C@H](c1ccccc1)c1ncc([C@@H](C)C[C@H](N)NN)cc1C#N**

conformer	shape	ΔE (kJ/mol)
1	C1-C2-C3-C4 -61°; C1-C2-C9-N10 31°; C11-C12-C13-C14 -55°; C12-C13-C15-C16 55°; C13-C15-C16-N17 178°	0.00
2	C1-C2-C3-C4 -58°; C1-C2-C9-N10 35°; C11-C12-C13-C14 120°; C12-C13-C15-C16 68°; C13-C15-C16-N17 50°	6.67
3	C1-C2-C3-C4 -58°; C1-C2-C9-N10 37°; C11-C12-C13-C14 117°; C12-C13-C15-C16 69°; C13-C15-C16-N17 -78°	6.80
4	C1-C2-C3-C4 -58°; C1-C2-C9-N10 37°; C11-C12-C13-C14 115°; C12-C13-C15-C16 81°; C13-C15-C16-N17 -52°	9.67
5	C1-C2-C3-C4 -61°; C1-C2-C9-N10 34°; C11-C12-C13-C14 165°; C12-C13-C15-C16 -76°; C13-C15-C16-N17 -173°	10.19